Enthalpies of isomers of C11H14N2O3S (calculated, isolated molecules, 298.15 K, ±3 kJ/mol):

isomer: relative enthalpy (kJ/mol)
CN(C)COC(=S)Cc1ccc([N+](=O)[O-])cc1: 306.9
C=Cc1cccc(S(=O)(=O)NCNC(C)=O)c1: 0.0
O=C(O)[C@@]1(/N=C/c2cnoc2)CCCCCS1: 140.0
CO/C(CSC)=N/Cc1ccc([N+](=O)[O-])cc1: 303.1
C=C[C@@]1(SC)C[C@H]2OC[C@@]2(C#N)C[C@@H]1[N+](=O)[O-]: 423.5